Calculated molecules in contact (isolated molecules, best geometry found, against the relaxed molecules far apart, machine-learned potential, ±0.4 kJ/mol)

pair: binding energy (kJ/mol)
- FC(F)(F)CCl with formamide, NC=O: 23.3